# Bond lengths and angles (calculated, gas phase, atoms numbered as in the SMILES, hydrogens last)

## COC(=O)C=C=CCO

bond   length (Å)
C1-O2  1.431
O2-C3  1.342
C3=O4  1.206
C3-C5  1.479
C5=C6  1.312
C6=C7  1.304
C7-C8  1.504
C8-O9  1.417

angle     value (degrees)
C1-O2-C3  114.0
O2-C3-O4  123.8
O2-C3-C5  112.9
O4-C3-C5  123.3
C3-C5-C6  123.2
C5-C6-C7  178.6
C6-C7-C8  122.5
C7-C8-O9  111.2

## COC(=O)C=C=CCS(C)(=O)=O

bond    length (Å)
C1-O2   1.433
O2-C3   1.343
C3=O4   1.204
C3-C5   1.481
C5=C6   1.311
C6=C7   1.305
C7-C8   1.497
C8-S9   1.788
S9-C10  1.764
S9=O11  1.433
S9=O12  1.434

angle       value (degrees)
C1-O2-C3    114.0
O2-C3-O4    123.8
O2-C3-C5    112.8
O4-C3-C5    123.3
C3-C5-C6    123.1
C5-C6-C7    179.2
C6-C7-C8    122.6
C7-C8-S9    111.6
C8-S9-C10   103.8
C8-S9-O11   107.3
C8-S9-O12   107.4
C10-S9-O11  108.5
C10-S9-O12  108.3
O11-S9-O12  120.3

## COC(=O)C=C=CCc1ccc(F)cc1

bond     length (Å)
C1-O2    1.432
O2-C3    1.343
C3=O4    1.206
C3-C5    1.481
C5=C6    1.312
C6=C7    1.303
C7-C8    1.506
C8-C9    1.513
C9:C10   1.392
C10:C11  1.392
C11:C12  1.381
C12-F13  1.345
C12:C14  1.384
C14:C15  1.389
C15:C9   1.397

angle        value (degrees)
C1-O2-C3     114.4
O2-C3-O4     123.7
O2-C3-C5     110.3
O4-C3-C5     125.9
C3-C5-C6     119.7
C5-C6-C7     176.3
C6-C7-C8     123.1
C7-C8-C9     111.4
C8-C9-C10    120.7
C8-C9-C15    120.4
C10-C9-C15   119.0
C9-C10-C11   121.1
C10-C11-C12  118.3
C11-C12-F13  118.8

## COC(=O)C=C=CCc1ccccc1

bond     length (Å)
C1-O2    1.431
O2-C3    1.343
C3=O4    1.206
C3-C5    1.480
C5=C6    1.312
C6=C7    1.303
C7-C8    1.506
C8-C9    1.512
C9:C10   1.393
C10:C11  1.392
C11:C12  1.389
C12:C13  1.392
C13:C14  1.390
C14:C9   1.396

angle        value (degrees)
C1-O2-C3     114.2
O2-C3-O4     123.7
O2-C3-C5     110.4
O4-C3-C5     125.9
C3-C5-C6     119.6
C5-C6-C7     175.8
C6-C7-C8     123.2
C7-C8-C9     111.4
C8-C9-C10    120.6
C8-C9-C14    120.3
C10-C9-C14   119.1
C9-C10-C11   120.7
C10-C11-C12  120.0
C11-C12-C13  119.7

## COC(=O)CC=C=CB(O)O

bond    length (Å)
C1-O2   1.435
O2-C3   1.334
C3=O4   1.208
C3-C5   1.513
C5-C6   1.502
C6=C7   1.308
C7=C8   1.309
C8-B9   1.568
B9-O10  1.364
B9-O11  1.354

angle       value (degrees)
C1-O2-C3    114.8
O2-C3-O4    123.1
O2-C3-C5    111.4
O4-C3-C5    125.5
C3-C5-C6    111.8
C5-C6-C7    122.0
C6-C7-C8    173.1
C7-C8-B9    119.0
C8-B9-O10   117.4
C8-B9-O11   123.3
O10-B9-O11  119.3

## COC(=O)CC=C=CC=O

bond    length (Å)
C1-O2   1.434
O2-C3   1.339
C3=O4   1.203
C3-C5   1.510
C5-C6   1.500
C6=C7   1.304
C7=C8   1.315
C8-C9   1.474
C9=O10  1.209

angle      value (degrees)
C1-O2-C3   114.4
O2-C3-O4   124.0
O2-C3-C5   110.7
O4-C3-C5   125.3
C3-C5-C6   111.6
C5-C6-C7   123.2
C6-C7-C8   177.4
C7-C8-C9   120.1
C8-C9-O10  123.3